## Bond strengths of O=CC1CCCCO1 (computed, isolated molecules, 298.15 K, some bonds left out, ±0.5 kcal/mol)

bond	radicals formed	bond dissociation enthalpy (kcal/mol)
C-C	formyl radical, [CH]=O + [CH]1CCCCO1	80.0
C-H	O=[C]C1CCCCO1 + hydrogen atom, [H]	90.2
C-H	O=CC1[CH]CCCO1 + hydrogen atom, [H]	100.5
C-H	O=CC1C[CH]CCO1 + hydrogen atom, [H]	99.3
C-H	O=CC1CC[CH]CO1 + hydrogen atom, [H]	100.4
C-H	O=CC1CCC[CH]O1 + hydrogen atom, [H]	96.5